Proton affinities of CNc1ccc(C(=O)NC2CNC2)c(N(C)c2cncnn2)c1 (calculated, gas phase, 298.15 K, from a machine-learned potential, ±3 kJ/mol):

ion formed,atom,proton affinity (kJ/mol)
CNc1ccc(C(=O)NC2C[NH2+]C2)c(N(C)c2cncnn2)c1,N,1015
CNc1ccc(C(=O)NC2CNC2)c(N(C)c2cncn[nH+]2)c1,N,988
CNc1ccc(C(=O)NC2CNC2)c(N(C)c2cnc[nH+]n2)c1,N,985
CNc1ccc(C(=O)NC2CNC2)c([NH+](C)c2cncnn2)c1,N,965
CNc1ccc(C(=[OH+])NC2CNC2)c(N(C)c2cncnn2)c1,O,962
CNc1ccc(C(=O)NC2CNC2)c(N(C)c2c[nH+]cnn2)c1,N,947
C[NH2+]c1ccc(C(=O)NC2CNC2)c(N(C)c2cncnn2)c1,N,898